Proton affinities (computed, isolated molecules, 298.15 K, machine-learned potential, ±0.02 eV)

CC(C)c1ccccc1CN:

ion formed: atom | proton affinity (eV)
CC(C)c1ccccc1C[NH3+]: N | 9.663

CC(C)c1ccccc1N(C)C:

CC(C)c1ccccc1[NH+](C)C: N | 9.951

CC(C)c1ccccc1O:

CC(C)c1ccccc1[OH2+]: O | 7.947